Proton affinity by substituent, calculated (gas phase, 298.15 K, from a machine-learned potential, ±0.5 kcal/mol)

substituent                molecule                      product                           proton affinity (kcal/mol)
trifluoromethoxy           O=COCCOC(F)(F)F               [OH+]=COCCOC(F)(F)F               189.3
4-nitrophenyl              O=COCCc1ccc([N+](=O)[O-])cc1  O=[N+]([O-])c1ccc(CCOC=[OH+])cc1  189.8
cyanomethyl                N#CCCCOC=O                    N#CCCCOC=[OH+]                    191.4
4-(trifluoromethyl)phenyl  O=COCCc1ccc(C(F)(F)F)cc1      [OH+]=COCCc1ccc(C(F)(F)F)cc1      192.6
allyl                      C=CCCCOC=O                    C=CCCCOC=[OH+]                    193.0
tert-butyl                 CC(C)(C)CCOC=O                CC(C)(C)CCOC=[OH+]                193.1
isopropenyl                C=C(C)CCOC=O                  C=C(C)CCOC=[OH+]                  195.4
benzyl                     O=COCCCc1ccccc1               [OH+]=COCCCc1ccccc1               198.5
methylsulfonyl             CS(=O)(=O)CCOC=O              CS(=O)(=O)CCOC=[OH+]              200.2
dihydroxyboryl             O=COCCB(O)O                   OB(O)CCOC=[OH+]                   202.0
hydroxymethyl              O=COCCCO                      OCCCOC=[OH+]                      202.3
carboxymethyl              O=COCCCC(=O)O                 O=C(O)CCCOC=[OH+]                 206.0